Geometry and vibrations, computed (gas phase, Å, at the energy minimum)

**NC[C@@H]1C[C@H](N)CCC1=O, C7H14N2O**

Vibrational wavenumbers, cm⁻¹: 77, 101, 156, 188, 222, 246, 276, 308, 321, 365, 403, 441, 498, 512, 589, 714, 741, 818, 864, 877, 889, 914, 967, 1002, 1036, 1065, 1071, 1089, 1120, 1133, 1150, 1174, 1200, 1211, 1259, 1274, 1291, 1327, 1341, 1354, 1368, 1384, 1404, 1430, 1437, 1479, 1489, 1503, 1508, 1656, 1659, 1766, 2992, 3005, 3012, 3022, 3026, 3037, 3065, 3072, 3102, 3122, 3486, 3509, 3574, 3594
Zero-point energy: 134.8 kcal/mol
Entropy at 298.15 K (vibrations below 60 cm^-1 counted as 60): 409.2 J/(mol K)
Rotational constants (GHz): 2.308, 0.910, 0.705

24
NC[C@@H]1C[C@H](N)CCC1=O C7H14N2O
H -0.163 -0.541 -1.991
H 0.712 3.952 -1.260
H -0.480 -3.050 -1.709
H -1.072 2.244 -0.885
H 1.098 -1.913 -0.358
H 0.609 3.433 0.277
H -1.442 -0.303 -0.807
H 1.457 0.611 -0.501
C 0.481 -0.423 1.889
H 0.114 1.902 -2.145
C -0.009 2.053 -1.072
C -0.238 -1.630 1.282
C 0.025 -1.751 -0.212
H 0.070 -2.548 1.781
H -1.316 -1.525 1.438
H -1.657 -2.831 -0.614
H 1.561 -0.574 1.815
O -0.336 1.813 1.673
C 0.381 0.767 -0.365
N 0.861 3.151 -0.662
N -0.655 -2.938 -0.719
C 0.138 0.836 1.130
H 0.224 -0.282 2.936
C -0.363 -0.454 -0.920

**NC(=O)c1cocc1C=O, C6H5NO3**

Vibrational wavenumbers, cm⁻¹: 70, 116, 210, 227, 237, 296, 384, 450, 489, 513, 606, 620, 682, 707, 780, 785, 825, 869, 892, 1019, 1088, 1143, 1148, 1189, 1240, 1290, 1394, 1431, 1445, 1575, 1614, 1654, 1738, 1747, 2967, 3273, 3304, 3486, 3695
Zero-point energy: 67.5 kcal/mol
Entropy at 298.15 K (vibrations below 60 cm^-1 counted as 60): 379.6 J/(mol K)
Rotational constants (GHz): 1.682, 1.496, 0.792

15
NC(=O)c1cocc1C=O C6H5NO3
H 1.521 1.855 1.946
C -1.281 -0.581 -1.053
O 1.849 -1.711 -0.012
H -1.104 -2.342 -2.013
H -2.089 1.950 0.017
H 2.642 -0.359 1.240
C 0.704 0.298 0.568
O -0.342 2.193 1.125
C -0.574 0.335 -0.113
N -0.642 -1.723 -1.371
C 0.766 1.453 1.293
H 0.275 -1.938 -1.005
O -2.379 -0.274 -1.486
C -1.146 1.502 0.270
C 1.800 -0.659 0.595

**NS(=O)(=O)Cc1cnccc1S(=O)(=O)c1cncc(CO)c1, C12H13N3O5S2**

Vibrational wavenumbers, cm⁻¹: 36, 44, 64, 73, 82, 87, 94, 135, 149, 159, 173, 207, 233, 244, 284, 290, 297, 305, 321, 339, 365, 395, 416, 419, 438, 447, 471, 499, 516, 529, 560, 586, 605, 613, 637, 646, 695, 726, 730, 747, 784, 848, 864, 887, 901, 920, 928, 960, 962, 997, 1003, 1006, 1042, 1070, 1074, 1093, 1099, 1130, 1144, 1176, 1188, 1192, 1214, 1220, 1223, 1254, 1264, 1278, 1293, 1333, 1344, 1358, 1383, 1398, 1438, 1441, 1457, 1471, 1476, 1513, 1524, 1591, 1599, 1617, 1623, 1641, 3025, 3094, 3098, 3172, 3174, 3177, 3180, 3186, 3192, 3220, 3494, 3636, 3775
Zero-point energy: 162.0 kcal/mol
Entropy at 298.15 K (vibrations below 60 cm^-1 counted as 60): 607.5 J/(mol K)
Rotational constants (GHz): 0.312, 0.253, 0.205

35
NS(=O)(=O)Cc1cnccc1S(=O)(=O)c1cncc(CO)c1 C12H13N3O5S2
C -3.655 0.421 0.304
H 1.351 1.632 3.581
O 0.087 -2.888 -2.077
H -3.800 0.429 -0.780
H 0.576 -1.201 -3.648
O 1.796 -2.730 -0.271
S 0.709 -2.163 -1.013
C 1.256 -0.610 -1.703
C -2.539 -0.519 0.657
N 1.149 0.909 2.907
H 1.412 0.898 -4.717
N 2.165 1.695 -2.978
C 2.142 0.321 0.515
C -0.528 -1.681 0.139
H -2.899 -0.378 2.768
C -2.243 -0.770 2.000
C 1.904 0.384 -0.964
H -2.439 1.902 0.643
H 1.942 -0.661 0.929
H 0.563 -2.404 1.840
C 2.334 1.510 -1.670
C -0.320 -1.882 1.495
H 0.348 0.332 3.139
H -4.591 0.115 0.768
H 3.164 0.595 0.770
O -3.372 1.719 0.798
C -1.661 -1.001 -0.296
C 1.539 0.733 -3.656
O -0.212 1.404 0.850
H -1.820 -0.810 -1.350
C 1.067 -0.435 -3.067
O 1.789 2.759 1.408
S 1.113 1.502 1.387
N -1.170 -1.433 2.427
H 2.840 2.305 -1.134

**CC(=O)[C@@H](C)O[C@@H]1CCCO1, C8H14O3**

Vibrational wavenumbers, cm⁻¹: 40, 52, 59, 91, 131, 141, 169, 224, 245, 272, 364, 394, 506, 537, 573, 604, 646, 761, 780, 858, 879, 920, 937, 944, 958, 970, 999, 1026, 1063, 1081, 1113, 1136, 1146, 1177, 1210, 1233, 1264, 1270, 1327, 1341, 1347, 1352, 1362, 1396, 1403, 1406, 1417, 1466, 1479, 1486, 1496, 1505, 1506, 1539, 1773, 3047, 3048, 3050, 3058, 3076, 3078, 3083, 3102, 3120, 3130, 3134, 3144, 3146, 3166
Zero-point energy: 135.5 kcal/mol
Entropy at 298.15 K (vibrations below 60 cm^-1 counted as 60): 455.2 J/(mol K)
Rotational constants (GHz): 2.129, 0.654, 0.619

25
CC(=O)[C@@H](C)O[C@@H]1CCCO1 C8H14O3
C 1.046 0.983 0.246
H 3.124 1.517 0.348
H -0.158 -2.450 -1.403
H -1.453 -1.966 0.583
H 2.781 0.066 -0.614
O 0.885 2.998 1.490
C 0.210 1.056 2.701
H 0.212 1.724 3.557
H -1.782 -2.758 -2.026
H 0.830 0.180 2.890
H -0.801 0.689 2.525
C -1.130 -2.002 -1.597
C -0.987 -0.780 -2.508
H -1.823 -0.682 -3.200
C 0.705 1.800 1.490
C -1.008 -0.040 -0.313
H 2.728 -0.015 1.150
H 0.837 1.603 -0.627
C 2.517 0.616 0.287
H -2.764 -1.250 -0.377
H -1.520 0.741 0.253
O -1.006 0.375 -1.651
H -0.059 -0.789 -3.076
O 0.301 -0.223 0.182
C -1.686 -1.393 -0.310

**CC(=O)[C@@H](C)O[C@H]1CCCO1, C8H14O3**

Vibrational wavenumbers, cm⁻¹: 48, 65, 104, 147, 154, 177, 213, 229, 242, 296, 311, 372, 461, 556, 609, 620, 653, 776, 790, 864, 878, 915, 936, 944, 962, 972, 1003, 1024, 1059, 1082, 1106, 1136, 1161, 1172, 1212, 1217, 1232, 1270, 1329, 1341, 1351, 1364, 1373, 1389, 1404, 1408, 1426, 1474, 1485, 1486, 1492, 1501, 1508, 1530, 1784, 2999, 3041, 3045, 3048, 3055, 3072, 3084, 3113, 3115, 3128, 3138, 3144, 3147, 3162
Zero-point energy: 135.7 kcal/mol
Entropy at 298.15 K (vibrations below 60 cm^-1 counted as 60): 440.3 J/(mol K)
Rotational constants (GHz): 1.785, 0.913, 0.755

25
CC(=O)[C@@H](C)O[C@H]1CCCO1 C8H14O3
H -1.306 -1.426 0.592
H -0.192 -2.420 -1.536
H 0.813 -1.022 2.750
C -0.371 -0.997 0.974
O -0.572 0.459 -1.299
O 1.831 -0.836 0.058
H 0.216 1.688 -2.736
C 0.578 2.453 -0.722
H -0.863 2.863 0.897
C -0.819 2.440 -0.103
C 0.538 -2.666 -0.764
H -0.923 -1.246 3.036
C -1.111 0.957 -0.100
H -2.168 0.679 -0.094
C -0.093 -1.496 2.379
H 1.410 0.747 -1.808
H 0.837 3.405 -1.179
H 1.318 2.209 0.037
H 1.465 -2.997 -1.223
O -0.477 0.407 1.034
C 0.779 -1.433 0.062
H 0.048 -2.577 2.386
H 0.114 -3.463 -0.153
H -1.540 2.947 -0.743
C 0.491 1.326 -1.746

**COCCOC[Si](C)(C)c1ccc2nn(C(F)F)cc2c1, C14H20F2N2O2Si**

Vibrational wavenumbers, cm⁻¹: 6, 20, 23, 27, 47, 64, 79, 88, 90, 109, 150, 157, 162, 169, 178, 188, 194, 203, 233, 237, 258, 295, 300, 334, 354, 380, 400, 420, 462, 483, 556, 575, 600, 640, 652, 655, 695, 700, 709, 741, 756, 775, 793, 794, 815, 835, 861, 867, 873, 875, 896, 898, 946, 1014, 1020, 1050, 1070, 1088, 1124, 1137, 1140, 1158, 1167, 1182, 1186, 1190, 1230, 1240, 1261, 1270, 1284, 1286, 1292, 1300, 1314, 1328, 1365, 1386, 1401, 1404, 1436, 1445, 1459, 1460, 1461, 1470, 1472, 1480, 1484, 1500, 1505, 1507, 1510, 1521, 1550, 1567, 1670, 2960, 2979, 2989, 2994, 3002, 3022, 3028, 3029, 3037, 3049, 3109, 3112, 3115, 3122, 3140, 3170, 3174, 3182, 3205, 3272
Zero-point energy: 205.4 kcal/mol
Entropy at 298.15 K (vibrations below 60 cm^-1 counted as 60): 674.2 J/(mol K)
Rotational constants (GHz): 0.433, 0.126, 0.104

41
COCCOC[Si](C)(C)c1ccc2nn(C(F)F)cc2c1 C14H20F2N2O2Si
C -0.218 -0.548 0.314
C -0.571 -3.452 -2.598
F 0.435 -6.192 -2.920
F -1.703 -6.179 -2.624
H 1.920 3.784 1.944
H -0.408 0.999 4.916
H -0.100 0.158 1.126
H 1.133 3.650 -0.546
H -0.083 3.260 -3.294
H -2.062 3.611 -0.909
C 1.183 2.357 3.358
C 0.965 2.594 -0.290
C -0.371 -0.034 -1.027
H -0.694 -3.613 -3.654
C -0.326 -2.791 -0.486
C 1.639 2.725 1.974
H -0.407 -6.437 -1.116
H 0.229 2.853 3.576
C -0.493 -0.912 -2.078
Si -0.412 1.814 -1.320
C -0.475 -2.307 -1.819
H 1.912 2.066 -0.469
H -2.871 2.091 -1.309
H 0.843 1.767 -3.465
H -0.066 -2.249 1.605
H -2.187 2.335 0.303
N -0.328 -4.130 -0.437
C -2.038 2.531 -0.759
O 1.033 0.958 3.428
H 1.268 0.829 5.483
H 0.463 -0.530 4.668
H -0.598 -0.557 -3.096
H 2.517 2.125 1.707
H -0.897 1.770 -3.753
C -0.106 2.182 -3.125
C 0.565 0.551 4.692
C -0.192 -1.884 0.596
C -0.530 -5.875 -2.035
O 0.585 2.467 1.076
H 1.924 2.699 4.092
N -0.478 -4.487 -1.731